## Computed conformers (isolated molecules, atoms numbered as in the SMILES, hydrogens last, from a machine-learned potential, ±0.4 kJ/mol)

### CS[C@H](Cl)n1nnc([N+](=O)[O-])c1C(=O)Nc1nnc[nH]1

conformer	shape	relative energy (kJ/mol)
1	C1-S2-C3-Cl4 50°; S2-C3-N5-N6 35°; N7-C8-N9-O10 159°; C8-C12-C13-O14 -156°; C12-C13-N15-C16 180°; hydrogen bond N15-H···O10 1.81 Å; hydrogen bond N20-H···O14 2.10 Å	0.0
2	C1-S2-C3-Cl4 53°; S2-C3-N5-N6 62°; N7-C8-N9-O10 -157°; C8-C12-C13-O14 159°; C12-C13-N15-C16 179°; hydrogen bond N15-H···O10 1.78 Å; hydrogen bond N20-H···O14 2.10 Å	1.7
3	C1-S2-C3-Cl4 -72°; S2-C3-N5-N6 28°; N7-C8-N9-O10 -20°; C8-C12-C13-O14 -157°; C12-C13-N15-C16 180°; hydrogen bond N15-H···O11 1.81 Å; hydrogen bond N20-H···O14 2.09 Å	3.8
4	C1-S2-C3-Cl4 -73°; S2-C3-N5-N6 39°; N7-C8-N9-O10 18°; C8-C12-C13-O14 165°; C12-C13-N15-C16 179°; hydrogen bond N15-H···O11 1.77 Å; hydrogen bond N20-H···O14 2.09 Å	6.1
5	C1-S2-C3-Cl4 -177°; S2-C3-N5-N6 35°; N7-C8-N9-O10 -166°; C8-C12-C13-O14 170°; C12-C13-N15-C16 179°; hydrogen bond N15-H···O10 1.75 Å; hydrogen bond N20-H···O14 2.09 Å	10.4

### CSC(F)(F)[C@H](C(=O)c1nnns1)[C@H]1C[C@H]1OCF

conformer	shape	relative energy (kJ/mol)
1	C1-S2-C3-F4 -61°; S2-C3-C6-C7 60°; C3-C6-C7-O8 -94°; C6-C7-C9-N10 19°; C3-C6-C14-C15 -162°	0.0
2	C1-S2-C3-F4 -54°; S2-C3-C6-C7 -164°; C3-C6-C7-O8 -61°; C6-C7-C9-N10 3°; C3-C6-C14-C15 96°	0.7
3	C1-S2-C3-F4 -57°; S2-C3-C6-C7 -172°; C3-C6-C7-O8 -87°; C6-C7-C9-N10 10°; C3-C6-C14-C15 -170°	1.1
4	C1-S2-C3-F4 -56°; S2-C3-C6-C7 -169°; C3-C6-C7-O8 106°; C6-C7-C9-N10 -14°; C3-C6-C14-C15 -172°	1.1
5	C1-S2-C3-F4 -52°; S2-C3-C6-C7 -173°; C3-C6-C7-O8 -87°; C6-C7-C9-N10 13°; C3-C6-C14-C15 162°	7.4

### CSC(F)(F)[C@H](C(=O)c1nnns1)[C@H]1C[C@@H]1OCF

conformer	shape	relative energy (kJ/mol)
1	C1-S2-C3-F4 65°; S2-C3-C6-C7 -164°; C3-C6-C7-O8 -84°; C6-C7-C9-N10 11°; C3-C6-C14-C15 -159°	0.0
2	C1-S2-C3-F4 58°; S2-C3-C6-C7 -164°; C3-C6-C7-O8 108°; C6-C7-C9-N10 -12°; C3-C6-C14-C15 -165°	2.5
3	C1-S2-C3-F4 62°; S2-C3-C6-C7 -36°; C3-C6-C7-O8 115°; C6-C7-C9-N10 -14°; C3-C6-C14-C15 -158°	3.0
4	C1-S2-C3-F4 -172°; S2-C3-C6-C7 -167°; C3-C6-C7-O8 -86°; C6-C7-C9-N10 9°; C3-C6-C14-C15 -159°	3.2
5	C1-S2-C3-F4 169°; S2-C3-C6-C7 -54°; C3-C6-C7-O8 -73°; C6-C7-C9-N10 4°; C3-C6-C14-C15 78°	4.4

### CSC(F)(F)[C@H](C(=O)c1nnns1)[C@@H]1C[C@H]1OCF

conformer	shape	relative energy (kJ/mol)
1	C1-S2-C3-F4 168°; S2-C3-C6-C7 -52°; C3-C6-C7-O8 -78°; C6-C7-C9-N10 7°; C3-C6-C14-C15 -90°	0.0
2	C1-S2-C3-F4 59°; S2-C3-C6-C7 -172°; C3-C6-C7-O8 -82°; C6-C7-C9-N10 10°; C3-C6-C14-C15 146°	10.3
3	C1-S2-C3-F4 32°; S2-C3-C6-C7 -171°; C3-C6-C7-O8 -86°; C6-C7-C9-N10 10°; C3-C6-C14-C15 -93°	10.4
4	C1-S2-C3-F4 -50°; S2-C3-C6-C7 -167°; C3-C6-C7-O8 -84°; C6-C7-C9-N10 8°; C3-C6-C14-C15 151°	13.8
5	C1-S2-C3-F4 -62°; S2-C3-C6-C7 -172°; C3-C6-C7-O8 104°; C6-C7-C9-N10 -6°; C3-C6-C14-C15 -94°	13.9

### CSC(F)(F)[C@H](C(=O)c1nnns1)[C@@H]1C[C@@H]1OCF

conformer	shape	relative energy (kJ/mol)
1	C1-S2-C3-F4 -60°; S2-C3-C6-C7 -160°; C3-C6-C7-O8 -89°; C6-C7-C9-N10 3°; C3-C6-C14-C15 -78°	0.0
2	C1-S2-C3-F4 55°; S2-C3-C6-C7 -175°; C3-C6-C7-O8 -86°; C6-C7-C9-N10 6°; C3-C6-C14-C15 -101°	2.2
3	C1-S2-C3-F4 50°; S2-C3-C6-C7 -57°; C3-C6-C7-O8 -81°; C6-C7-C9-N10 12°; C3-C6-C14-C15 -80°	4.5
4	C1-S2-C3-F4 54°; S2-C3-C6-C7 -177°; C3-C6-C7-O8 91°; C6-C7-C9-N10 4°; C3-C6-C14-C15 -106°	7.7
5	C1-S2-C3-F4 -34°; S2-C3-C6-C7 70°; C3-C6-C7-O8 -88°; C6-C7-C9-N10 8°; C3-C6-C14-C15 -76°	9.9

### CSC(F)(F)C1C[C@H](C)[C@@H](C)C1

conformer	shape	relative energy (kJ/mol)
1	C1-S2-C3-F4 -56°; S2-C3-C6-C7 68°	0.0
2	C1-S2-C3-F4 56°; S2-C3-C6-C7 -175°	0.1
3	C1-S2-C3-F4 55°; S2-C3-C6-C7 62°	0.2
4	C1-S2-C3-F4 56°; S2-C3-C6-C7 60°	5.5